**Isomers of C10H15Cl2N3O5, calculated (gas phase, 298.15 K, ±0.3 kcal/mol)**

isomer: relative enthalpy (kcal/mol)
- NN(C=O)[C@@]1(Cl)C[C@@]2(C(=O)O)CNCC[C@]2(OCCl)O1: 8.4
- NN(C=O)[C@@]1(Cl)C[C@]2(C(=O)O)CNCC[C@@]2(OCCl)O1: 6.6
- NN(C=O)[C@@]1(Cl)C[C@]2(C(=O)O)CNCC[C@]2(OCCl)O1: 1.7
- NN(C=O)[C@@]1(Cl)C[C@@]2(C(=O)O)CNCC[C@@]2(OCCl)O1: 0.0